Distorted molecules, calculated forces (eV/Å, ±0.009) and positions (Å). Atoms in the order of the SMILES, hydrogens last

# CS[C@@H]1CO1

Energy above the relaxed shape: 1.390 eV

11
forces, positions
C -0.783 5.107 2.284 1.309 0.174 1.473
S 2.138 -0.596 0.256 -0.565 0.554 1.083
C 0.857 2.417 -0.773 -0.380 0.255 -0.662
C 0.896 -2.559 7.218 -1.475 -0.254 -1.483
O -1.443 0.860 -1.901 -0.202 -1.070 -1.022
H -0.419 -0.007 -1.977 1.407 0.303 2.630
H 0.423 -2.006 -1.193 1.628 -0.792 1.318
H -1.392 -2.370 0.662 1.961 1.070 1.026
H -0.618 -1.881 1.061 0.243 1.095 -1.198
H -0.163 1.087 -4.948 -1.646 0.070 -2.386
H 0.504 -0.052 -0.687 -2.339 -0.575 -0.875

# COC(CBr)(OC)c1ccco1

Energy above the relaxed shape: 0.200 eV

23
forces, positions
C 0.549 -0.715 1.862 -1.798 1.969 0.665
O 0.317 0.369 -0.127 -1.154 0.692 0.746
C -0.376 0.190 -0.679 -0.271 0.436 -0.309
C 0.018 -0.359 0.254 -0.910 0.605 -1.704
Br 0.082 0.030 -0.067 -2.537 -0.434 -1.865
O 0.649 0.269 0.959 0.785 1.353 -0.413
C -0.658 -0.321 -0.663 1.672 1.363 0.740
C 0.294 -0.343 0.449 0.212 -0.952 -0.079
C 1.690 -0.129 -2.519 -0.051 -1.867 0.900
C -0.453 -0.679 0.983 0.766 -2.998 0.526
C 1.119 -0.597 -0.468 1.442 -2.680 -0.594
O -0.786 0.857 -0.203 1.157 -1.420 -0.960
H -1.186 0.041 -0.933 -2.531 1.955 -0.084
H 0.541 0.445 -0.138 -1.097 2.756 0.482
H 0.041 0.003 -0.653 -2.237 2.113 1.668
H 0.007 0.073 0.073 -1.164 1.637 -1.903
H -0.062 -0.050 -0.055 -0.206 0.249 -2.448
H 0.009 -0.136 0.082 1.100 1.551 1.645
H -0.111 0.122 0.106 2.216 0.416 0.799
H 0.225 0.275 -0.151 2.361 2.171 0.578
H -1.027 0.094 1.241 -0.715 -1.746 1.683
H 0.016 0.077 -0.073 0.821 -3.942 1.047
H -0.899 0.486 0.720 2.203 -3.200 -1.215